Computed reaction thermochemistry (isolated molecules, 298.15 K, ±2 kJ/mol)

reaction	ΔH (kJ/mol)
CCC(O)CF + methane, C ⇌ ethane, CC + CC(O)CF	10
CCC(O)CF + chlorine, ClCl ⇌ CCC(O)(Cl)CF + hydrogen chloride, Cl	-140
CCC(O)CF ⇌ CC=CCF + water, O	48
CCC(O)CF + methane, C ⇌ CCC(C)O + fluoromethane, CF	27
CCC(O)CF ⇌ CCC=CF + water, O	48
CCC(O)CF + chlorine, ClCl ⇌ OC(CF)CCCl + hydrogen chloride, Cl	-121
CCC(O)CF ⇌ CCC(=O)CF + hydrogen, [H][H]	70
CCC(O)CN + chlorine, ClCl ⇌ CCC(O)(Cl)CN + hydrogen chloride, Cl	-157
CCC(O)CN + methane, C ⇌ CCC(C)O + methylamine, CN	30
CCC(O)CN ⇌ CC=CCN + water, O	54
CCC(O)CN ⇌ CCC=CN + water, O	38
CCC(O)CN + chlorine, ClCl ⇌ NCC(O)CCCl + hydrogen chloride, Cl	-121
CCC(O)CN ⇌ CCC(=O)CN + hydrogen, [H][H]	65
CCC(O)CN + methane, C ⇌ ethane, CC + CC(O)CN	11
CCC(O)CO + methane, C ⇌ CCC(C)O + methanol, CO	29
CCC(O)CO ⇌ CCC(=O)CO + hydrogen, [H][H]	56
CCC(O)CO + chlorine, ClCl ⇌ OCC(O)CCCl + hydrogen chloride, Cl	-122
CCC(O)CO + chlorine, ClCl ⇌ CC(Cl)C(O)CO + hydrogen chloride, Cl	-132
CCC(O)CO ⇌ CCC(O)C=O + hydrogen, [H][H]	73
CCC(O)CO ⇌ CC=CCO + water, O	49
CCC(O)CO ⇌ CCC=CO + water, O	37
CCC(O)CO + methane, C ⇌ propane, CCC + ethylene glycol, OCCO	29